Enthalpies of isomers, calculated (isolated molecules, 298.15 K, ±0.3 kcal/mol)

C10H14N4O4:

isomer	ΔH relative to the lowest isomer listed (kcal/mol)
O=C(N[C@]1(O)CNc2nnoc21)[C@@H]1CCCCO1	0.0
O=C(N[C@]1(O)CNc2nnoc21)[C@H]1CCCCO1	0.2

C16H24O2:

isomer	ΔH relative to the lowest isomer listed (kcal/mol)
O=C(O[C@H]1CC[C@H]2[C@H]3CCC[C@H]3[C@H]2C1)C1CCC1	0.0
O=C(O[C@H]1CC[C@H]2[C@H]3CCC[C@H]3[C@@H]2C1)C1CCC1	2.0
O=C(O[C@H]1CC[C@H]2[C@H]3CCC[C@@H]3[C@H]2C1)C1CCC1	15.1
O=C(O[C@H]1CC[C@H]2[C@H]3CCC[C@@H]3[C@@H]2C1)C1CCC1	44.2

C5H9NOS:

isomer	ΔH relative to the lowest isomer listed (kcal/mol)
C1C[C@H]2NSC[C@H]2O1	0.0
C1C[C@H]2NSC[C@@H]2O1	12.2

C7H12ClNO2:

isomer	ΔH relative to the lowest isomer listed (kcal/mol)
CO/C(CC(C)=O)=N/CCCl	0.0
CO/C(CC(C)=O)=N\CCCl	3.8

C15H19FO2S:

isomer	ΔH relative to the lowest isomer listed (kcal/mol)
CC(=O)[C@]1(F)CCOC[C@H](CSc2ccccc2)C1	0.0
CC(=O)[C@]1(F)CCOC[C@@H](CSc2ccccc2)C1	2.2

C16H24BBrFNO3S:

isomer	ΔH relative to the lowest isomer listed (kcal/mol)
C#C[C@]12S[C@H](Br)C[C@H](B(O)OCC)[C@@]1(F)C[C@]2(C(N)=O)C(C)(C)C	0.0
C#C[C@]12S[C@H](Br)C[C@H](B(O)OCC)[C@@]1(F)C[C@@]2(C(N)=O)C(C)(C)C	0.7
C#C[C@]12S[C@H](Br)C[C@@H](B(O)OCC)[C@@]1(F)C[C@@]2(C(N)=O)C(C)(C)C	4.1
C#C[C@]12S[C@@H](Br)C[C@H](B(O)OCC)[C@]1(F)C[C@]2(C(N)=O)C(C)(C)C	8.6